# Isomers of C9H12O3 (computed, gas phase, 298.15 K, ±0.01 eV)

isomer: relative enthalpy (eV)
C=CC(C=C)O/C=C\CC(=O)O: 0.000
C=CC(C=C)O/C=C/CC(=O)O: 0.030